## Electron affinities of radicals (calculated, gas phase, 298.15 K, ±2 kJ/mol)

| radical | anion | electron affinity (kJ/mol) |
| --- | --- | --- |
| COC1CCC([S])CC1 | COC1CCC([S-])CC1 | 210 |